Heats of reaction (calculated, gas phase, 298.15 K, ±3 kJ/mol)

reaction                                                                  heat of reaction (kJ/mol)
NC(C(=O)OCC(F)(F)F)C1CC1 + C -> CC1CC1 + NCC(=O)OCC(F)(F)F                21.4
NC(C(=O)OCC(F)(F)F)C1CC1 + O -> NC(C(=O)O)C1CC1 + OCC(F)(F)F              7.9
NC(C(=O)OCC(F)(F)F)[N+](=O)[O-] + C -> CC(=O)OCC(F)(F)F + NC[N+](=O)[O-]  -4.9
NC(C(=O)OCC(F)(F)F)[N+](=O)[O-] + C -> CC(N)[N+](=O)[O-] + O=COCC(F)(F)F  2.4